# Reaction enthalpies from bond strengths, calculated (isolated molecules, 298.15 K, bond dissociation enthalpies in kcal/mol, from a machine-learned potential, ±0.5 kcal/mol)

thiophenol (Sc1ccccc1) + hydrogen chloride (Cl) -> Sc1ccccc1Cl + hydrogen ([H][H]): ΔH 14.7 kcal/mol
  broken: C-H in thiophenol (Sc1ccccc1) 112.8, Cl-H in hydrogen chloride (Cl) 103.0
  formed: C-Cl in Sc1ccccc1Cl 97.0, H-H in hydrogen ([H][H]) 104.1

O=CN(Br)C(=O)O + water (O) -> O=C(O)N(O)Br + formaldehyde (C=O): ΔH 61.1 kcal/mol
  broken: N-C in O=CN(Br)C(=O)O 87.9, O-H in water (O) 118.6
  formed: N-O in O=C(O)N(O)Br 57.3, C-H in formaldehyde (C=O) 88.1

C#CCC(=O)OCBr + hydrogen fluoride (F) -> fluoromethylacetylene (C#CCF) + O=COCBr: ΔH 21.4 kcal/mol
  broken: C-C in C#CCC(=O)OCBr 80.5, F-H in hydrogen fluoride (F) 136.3
  formed: C-F in fluoromethylacetylene (C#CCF) 97.5, C-H in O=COCBr 97.9